Enthalpies of isomers, calculated (isolated molecules, 298.15 K):

C9H14O3 (±0.2 kcal/mol):

isomer,relative enthalpy (kcal/mol)
COCC(=O)/C=C(\O)C1CCC1,0.0
COCC(=O)/C=C(/O)C1CCC1,10.5

C8H9F3O3 (±0.2 kcal/mol):

isomer,relative enthalpy (kcal/mol)
C=C(C)COC(=O)/C=C/OC(F)(F)F,0.0
C=C(C)COC(=O)/C=C\OC(F)(F)F,3.0

C10H19Cl2N3O3 (±0.3 kcal/mol):

isomer,relative enthalpy (kcal/mol)
C[C@]1(NO)[C@H](Cl)[C@](CO)(NN)O[C@@H](Cl)[C@@H]2CC[C@H]21,0.0
C[C@]1(NO)[C@H](Cl)[C@@](CO)(NN)O[C@@H](Cl)[C@@H]2CC[C@H]21,1.2
C[C@]1(NO)[C@H](Cl)[C@](CO)(NN)O[C@H](Cl)[C@@H]2CC[C@H]21,6.3
C[C@]1(NO)[C@H]2CC[C@H]2[C@@H](Cl)O[C@@](CO)(NN)[C@H]1Cl,10.1

C11H13NOS (±0.2 kcal/mol):

isomer,relative enthalpy (kcal/mol)
C=C[C@H](S)OC/C=C/c1ccncc1,0.0
C=C[C@H](S)OC/C=C\c1ccncc1,2.6

C8H14OS (±0.2 kcal/mol):

isomer,relative enthalpy (kcal/mol)
C1CC[C@H]2CSO[C@H]2CC1,0.0
C1CC[C@H]2CSO[C@@H]2CC1,0.1

C8H16FN3OS2 (±0.7 kcal/mol):

isomer,relative enthalpy (kcal/mol)
CC[C@H]1SO[C@@]2(N)[C@]1(F)CNC[C@]2(N)S,0.0
C[C@H](CF)[C@H]1NCS[C@@H](N)[C@H]1S/C=N/O,34.7

C7H7NO (±0.4 kcal/mol):

isomer,relative enthalpy (kcal/mol)
CC(=O)/C=C/C=C\C#N,0.0
N#CC/C=C/C=C/C=O,6.3
C=C/C=N/c1ccco1,10.1
C#C/C=C/C=N/C(C)=O,30.0

C6H10N2O4 (±0.2 kcal/mol):

isomer,relative enthalpy (kcal/mol)
COC(=O)CC(=O)O/N=C/CN,0.0
COC(=O)CC(=O)O/N=C\CN,1.7